Distorted molecules: computed forces (eV/Å, ±0.009) and positions (Å); atoms in the order of the SMILES, hydrogens last

CCCOS(=O)(=O)c1ccccc1

Energy above the relaxed shape: 8.98 eV

atom Fx Fy Fz x y z
C1 -1.31 3.58 -0.75 -0.97 -2.64 -0.58
C2 17.03 -2.75 1.35 -1.53 -2.34 0.82
C3 -3.13 1.55 -5.62 -0.98 -1.13 1.58
O4 5.61 0.47 -1.00 0.35 -1.17 1.65
S5 0.95 1.04 12.66 1.16 0.26 1.61
O6 -3.25 -0.43 -2.43 2.59 0.01 1.96
O7 1.55 -2.86 -4.67 0.50 1.09 2.78
C8 0.74 -2.80 0.02 0.98 1.07 0.20
C9 -4.58 11.99 1.52 -0.02 1.91 0.13
C10 7.94 -14.55 -0.58 -0.08 3.13 -0.89
C11 -1.34 1.50 0.21 0.57 2.51 -2.08
C12 2.31 -2.02 1.59 1.35 1.34 -2.06
C13 -2.10 4.92 -6.33 1.72 0.53 -0.77
H14 0.94 -1.85 -0.02 -1.35 -1.65 -1.10
H15 0.28 0.52 0.90 -1.38 -3.50 -1.16
H16 -0.39 -0.29 0.06 0.13 -2.59 -0.62
H17 -14.60 -2.00 1.28 -2.37 -2.50 0.91
H18 -1.52 2.92 -1.53 -1.01 -3.41 1.52
H19 -1.70 0.49 2.16 -1.32 -1.01 2.54
H20 -0.12 -1.50 2.05 -1.24 -0.22 0.82
H21 1.09 -3.06 -1.92 -0.49 2.51 1.11
H22 -5.89 6.53 -0.21 -0.70 3.81 -0.98
H23 1.05 -0.67 1.01 0.27 2.99 -3.07
H24 -0.78 0.51 0.34 1.89 0.98 -2.95
H25 1.23 -1.25 -0.11 2.43 -0.22 -0.66

C=CO[C@@H](/C=C/C(N)=O)C(F)(F)F

Energy above the relaxed shape: 6.16 eV

atom Fx Fy Fz x y z
C1 3.32 3.54 0.10 -2.53 0.45 -0.28
C2 -1.08 -4.54 1.30 -1.68 1.54 -0.62
O3 -2.36 4.83 -8.76 -0.38 1.62 -0.12
C4 -1.89 2.54 11.55 0.03 0.95 0.83
C5 1.46 -3.63 -10.51 0.43 -0.35 0.84
C6 1.34 -4.71 7.67 0.63 -0.77 -0.56
C7 -2.74 5.49 7.28 1.17 -2.41 -0.74
N8 3.65 -9.09 -1.08 1.23 -2.55 -2.00
O9 0.06 1.71 -4.99 1.32 -3.11 0.33
C10 6.11 -7.67 -2.87 1.03 1.84 1.66
F11 -0.49 -1.06 -0.64 1.47 1.29 2.82
F12 -4.60 10.21 2.18 0.79 2.95 1.89
F13 -1.15 -1.73 0.41 2.25 2.05 0.85
H14 0.31 -0.10 -0.12 -2.37 -0.23 0.54
H15 -1.84 -0.07 -0.86 -3.48 0.51 -0.69
H16 0.54 0.31 0.49 -1.93 2.15 -1.49
H17 1.24 -0.83 0.07 -0.89 1.07 1.58
H18 0.75 -1.73 2.79 0.69 -1.02 1.53
H19 -0.71 1.74 -2.29 0.34 -0.27 -1.39
H20 -0.65 1.47 -0.79 0.96 -2.13 -2.83
H21 -1.29 3.34 -0.93 1.62 -3.64 -2.08